# Bonds broken and formed, computed (gas phase, 298.15 K, bond dissociation enthalpies in kJ/mol, ±2 kJ/mol)

COc1cccc(OCS)c1 + ClCl -> COc1cc(OCS)ccc1Cl + Cl: ΔH -112.9 kJ/mol
  broken: C-H in COc1cccc(OCS)c1 475.4, Cl-Cl in ClCl 242.0
  formed: C-Cl in COc1cc(OCS)ccc1Cl 399.2, H-Cl in Cl 431.1

COc1cccc(OCc2ccccc2)c1 + N -> COc1cccc(N)c1 + OCc1ccccc1: ΔH 0.0 kJ/mol
  broken: C-O in COc1cccc(OCc2ccccc2)c1 426.2, N-H in N 448.6
  formed: C-N in COc1cccc(N)c1 435.1, O-H in OCc1ccccc1 439.7

CS(=O)(=O)COc1cccc(C(F)(F)F)c1 + N -> CS(N)(=O)=O + COc1cccc(C(F)(F)F)c1: ΔH -15.1 kJ/mol
  broken: S-C in CS(=O)(=O)COc1cccc(C(F)(F)F)c1 275.5, N-H in N 448.6
  formed: S-N in CS(N)(=O)=O 328.2, C-H in COc1cccc(C(F)(F)F)c1 411.0

CS(=O)(=O)COc1cccc(CN)c1 + [H][H] -> Cc1cccc(OCS(C)(=O)=O)c1 + N: ΔH -81.0 kJ/mol
  broken: C-N in CS(=O)(=O)COc1cccc(CN)c1 307.8, H-H in [H][H] 435.4
  formed: C-H in Cc1cccc(OCS(C)(=O)=O)c1 375.6, N-H in N 448.6

CS(=O)(=O)COc1cccc(O)c1 + N -> CS(=O)(=O)COc1cccc(N)c1 + O: ΔH -18.7 kJ/mol
  broken: C-O in CS(=O)(=O)COc1cccc(O)c1 468.5, N-H in N 448.6
  formed: C-N in CS(=O)(=O)COc1cccc(N)c1 439.4, O-H in O 496.4